Reaction thermochemistry (computed, isolated molecules, 298.15 K, ±0.6 kcal/mol)

| reaction | reaction enthalpy (kcal/mol) |
| --- | --- |
| O=C1CCCC1[SiH3] + ClCl ⇌ O=C1CC(Cl)CC1[SiH3] + Cl | -30.7 |